Isomers (computed, isolated molecules, 298.15 K):

C15H16NP (±0.3 kcal/mol)

isomer: relative enthalpy (kcal/mol)
- CP(C)/C=C/C=C/C=C/c1ccc(C#N)cc1: 0.0
- CP(C)/C=C/C=C\C=C\c1ccc(C#N)cc1: 1.5
- CP(C)/C=C/C=C/C=C\c1ccc(C#N)cc1: 2.5
- CP(C)/C=C/C=C\C=C/c1ccc(C#N)cc1: 4.2

C11H19NO (±0.6 kcal/mol)

- CC(=O)N[C@H]1CC[C@H]2CCCC[C@@H]21: 0.0
- CC(=O)NC1C[C@H]2CCCC[C@@H]2C1: 0.5
- NC(=O)[C@H]1CCC[C@H]2CCC[C@H]2C1: 2.2
- CC(=O)N[C@H]1CC[C@H](C)[C@H]2CC[C@H]21: 18.0
- C1C[C@H]2C[C@H]3CNCC[C@@H]3O[C@@H]2C1: 23.9
- O=C[C@H]1CC[C@@H]2CCNCC[C@H]2C1: 27.3
- O=C(CC1CCCC1)[C@H]1CCNC1: 27.7
- C1CC[C@H]2[C@H]3OCC[C@H]3N[C@@H]2CC1: 29.4
- CC(C)[C@@H]1CC[C@@H](COC#N)CC1: 36.0
- CC(C)(C)CC(C)(C)c1ccon1: 48.0
- C=C/C=C/[C@]1(CC)CCNCOC1: 57.6
- CN(C)[C@H]1CCO[C@H]2[C@@H]3CCC[C@@]321: 58.5

C8H7F3O2 (±0.6 kcal/mol)

- COc1ccc(OC(F)(F)F)cc1: 0.0
- OOCc1ccc(C(F)(F)F)cc1: 49.7

C6H9F2NO (±0.2 kcal/mol)

- CC(=O)C/C=N/CC(F)F: 0.0
- CC(=O)C/C=N\CC(F)F: 3.5

C16H27NS2 (±0.3 kcal/mol)

- C1C[C@H]2CSC[C@]2(CN2CC[C@@H]3CC[C@@H]3C2)CCS1: 0.0
- C1C[C@H]2CSC[C@]2(CN2CC[C@H]3CC[C@H]3C2)CCS1: 0.1
- C1C[C@H]2CSC[C@]2(CN2CC[C@@H]3CC[C@H]3C2)CCS1: 7.1
- C1C[C@H]2CSC[C@@]2(CN2CC[C@H]3CC[C@@H]3C2)CCS1: 7.5

C7H7BrF2 (±0.2 kcal/mol)

- FC(F)/C=C/C=C/C=C\Br: 0.0
- FC(F)/C=C/C=C/C=C/Br: 0.5
- FC(F)/C=C/C=C\C=C/Br: 1.8
- FC(F)/C=C/C=C\C=C\Br: 2.1

C12H13NO2 (±0.7 kcal/mol)

- CC(=O)NC1=C[C@H](Oc2ccccc2)C1: 0.0
- COc1ccc(C2=C[C@H]2NC(C)=O)cc1: 21.5

C5H6FNO (±0.4 kcal/mol)

- N#CCC(=O)CCF: 0.0
- N#CCC[C@H](F)C=O: 3.1
- N#CC/C=C/[C@H](O)F: 5.8
- N#CC[C@H]1O[C@@H]1CF: 25.0
- C#CCN(C=O)CF: 30.4
- CC(=O)NC1=C[C@H]1F: 30.6
- NC(=O)C1=C[C@H]1CF: 34.8
- C#C[C@H](CCF)N=O: 86.1